**Computed effects of one substituent (isolated molecules, 298.15 K, ±2 kJ/mol)**

**Bond dissociation enthalpy**

substituent	molecule	product	bond dissociation enthalpy (kJ/mol)
vinyl	C=CCCCC(N)=O	[CH2]C=C + [CH2]CC(N)=O	316
4-aminophenyl	NC(=O)CCCc1ccc(N)cc1	[CH2]CC(N)=O + [CH2]c1ccc(N)cc1	325
4-nitrophenyl	NC(=O)CCCc1ccc([N+](=O)[O-])cc1	[CH2]CC(N)=O + [CH2]c1ccc([N+](=O)[O-])cc1	328
phenyl	NC(=O)CCCc1ccccc1	[CH2]CC(N)=O + [CH2]c1ccccc1	329
ethynyl	C#CCCCC(N)=O	C#C[CH2] + [CH2]CC(N)=O	334
methylthio	CSCCCC(N)=O	[CH2]SC + [CH2]CC(N)=O	348
dimethylamino	CN(C)CCCC(N)=O	[CH2]N(C)C + [CH2]CC(N)=O	349
formyl	NC(=O)CCCC=O	[CH2]CC(N)=O + [CH2]C=O	351
mercapto	NC(=O)CCCS	[CH2]CC(N)=O + [CH2]S	351
amino	NCCCC(N)=O	[CH2]N + [CH2]CC(N)=O	352
cyano	N#CCCCC(N)=O	[CH2]C#N + [CH2]CC(N)=O	356
acetyl	CC(=O)CCCC(N)=O	[CH2]C(C)=O + [CH2]CC(N)=O	359
cyclopropyl	NC(=O)CCCC1CC1	[CH2]CC(N)=O + [CH2]C1CC1	363
carboxy	NC(=O)CCCC(=O)O	[CH2]CC(N)=O + [CH2]C(=O)O	366
methoxy	COCCCC(N)=O	[CH2]OC + [CH2]CC(N)=O	368
acetamido	CC(=O)NCCCC(N)=O	[CH2]NC(C)=O + [CH2]CC(N)=O	368
methoxycarbonyl	COC(=O)CCCC(N)=O	[CH2]C(=O)OC + [CH2]CC(N)=O	369
hydroxy	NC(=O)CCCO	[CH2]CC(N)=O + [CH2]O	371
methyl	CCCCC(N)=O	[CH2]C + [CH2]CC(N)=O	372
isopropyl	CC(C)CCCC(N)=O	[CH2]C(C)C + [CH2]CC(N)=O	373
tert-butyl	CC(C)(C)CCCC(N)=O	[CH2]C(C)(C)C + [CH2]CC(N)=O	373
ethyl	CCCCCC(N)=O	[CH2]CC + [CH2]CC(N)=O	374
carbamoyl	NC(=O)CCCC(N)=O	[CH2]C(N)=O + [CH2]CC(N)=O	375
allyl	C=CCCCCC(N)=O	[CH2]CC=C + [CH2]CC(N)=O	375
H	CCCC(N)=O	[CH3] + [CH2]CC(N)=O	376
chloromethyl	NC(=O)CCCCCl	[CH2]CC(N)=O + [CH2]CCl	376
chloro	NC(=O)CCCCl	[CH2]CC(N)=O + [CH2]Cl	377
2-hydroxyethyl	NC(=O)CCCCCO	[CH2]CC(N)=O + [CH2]CCO	377
benzyl	NC(=O)CCCCc1ccccc1	[CH2]CC(N)=O + [CH2]Cc1ccccc1	377
carboxymethyl	NC(=O)CCCCC(=O)O	[CH2]CC(N)=O + [CH2]CC(=O)O	378
aminomethyl	NCCCCC(N)=O	[CH2]CN + [CH2]CC(N)=O	379
fluoromethyl	NC(=O)CCCCF	[CH2]CC(N)=O + [CH2]CF	381
bromo	NC(=O)CCCBr	[CH2]CC(N)=O + [CH2]Br	382
acetoxy	CC(=O)OCCCC(N)=O	[CH2]OC(C)=O + [CH2]CC(N)=O	385
nitro	NC(=O)CCC[N+](=O)[O-]	[CH2]CC(N)=O + [CH2][N+](=O)[O-]	386
hydroxymethyl	NC(=O)CCCCO	[CH2]CC(N)=O + [CH2]CO	388
fluoro	NC(=O)CCCF	[CH2]CC(N)=O + [CH2]F	390
trifluoromethyl	NC(=O)CCCC(F)(F)F	[CH2]CC(N)=O + [CH2]C(F)(F)F	391
methylsulfonyl	CS(=O)(=O)CCCC(N)=O	[CH2]S(C)(=O)=O + [CH2]CC(N)=O	401

substituent	molecule	product	bond dissociation enthalpy (kJ/mol)
silyl	CP(C)CCC([SiH3])Cl	[CH2]P(C)C + [CH2]C([SiH3])Cl	347
H	CP(C)CCCCl	[CH2]P(C)C + [CH2]CCl	351
dimethylphosphino	CP(C)CCC(Cl)P(C)C	[CH2]P(C)C + [CH2]C(Cl)P(C)C	352
4-methylphenyl	Cc1ccc(C(Cl)CCP(C)C)cc1	[CH2]C(Cl)c1ccc(C)cc1 + [CH2]P(C)C	356
fluoro	CP(C)CCC(F)Cl	[CH2]P(C)C + [CH2]C(F)Cl	357
methylsulfonyl	CP(C)CCC(Cl)S(C)(=O)=O	[CH2]P(C)C + [CH2]C(Cl)S(C)(=O)=O	360

**Proton affinity**

substituent	molecule	product	proton affinity (kJ/mol)
cyano	N#CN1CC(C(N)=O)CC1=O	N#CN1CC(C(N)=O)CC1=[OH+]	828
trifluoromethyl	NC(=O)C1CC(=O)N(C(F)(F)F)C1	NC(=O)C1CC(=[OH+])N(C(F)(F)F)C1	855
nitro	NC(=O)C1CC(=O)N([N+](=O)[O-])C1	NC(=O)C1CC(=[OH+])N([N+](=O)[O-])C1	859
fluoro	NC(=O)C1CC(=O)N(F)C1	NC(=O)C1CC(=[OH+])N(F)C1	862
formyl	NC(=O)C1CC(=O)N(C=O)C1	NC(=O)C1CC(=[OH+])N(C=O)C1	868
carboxy	NC(=O)C1CC(=O)N(C(=O)O)C1	NC(=O)C1CC(=[OH+])N(C(=O)O)C1	876
chloro	NC(=O)C1CC(=O)N(Cl)C1	NC(=O)C1CC(=[OH+])N(Cl)C1	880
acetoxy	CC(=O)ON1CC(C(N)=O)CC1=O	CC(=O)ON1CC(C(N)=O)CC1=[OH+]	885
ethynyl	C#CN1CC(C(N)=O)CC1=O	C#CN1CC(C(N)=O)CC1=[OH+]	886
bromo	NC(=O)C1CC(=O)N(Br)C1	NC(=O)C1CC(=[OH+])N(Br)C1	886
carbamoyl	NC(=O)C1CC(=O)N(C(N)=O)C1	NC(=O)C1CC(=[OH+])N(C(N)=O)C1	890
hydroxy	NC(=O)C1CC(=O)N(O)C1	NC(=O)C1CC(=[OH+])N(O)C1	891
methylsulfonyl	CS(=O)(=O)N1CC(C(N)=O)CC1=O	CS(=O)(=O)N1CC(C(N)=O)CC1=[OH+]	893
acetyl	CC(=O)N1CC(C(N)=O)CC1=O	CC(=O)N1CC(C(N)=O)CC1=[OH+]	896
vinyl	C=CN1CC(C(N)=O)CC1=O	C=CN1CC(C(N)=O)CC1=[OH+]	899
H	NC(=O)C1CNC(=O)C1	NC(=O)C1CNC(=[OH+])C1	900
mercapto	NC(=O)C1CC(=O)N(S)C1	NC(=O)C1CC(=[OH+])N(S)C1	901
acetamido	CC(=O)NN1CC(C(N)=O)CC1=O	CC(=O)NN1CC(C(N)=O)CC1=[OH+]	905
hydroxymethyl	NC(=O)C1CC(=O)N(CO)C1	NC(=O)C1CC(=[OH+])N(CO)C1	909
methoxy	CON1CC(C(N)=O)CC1=O	CON1CC(C(N)=O)CC1=[OH+]	915
methylthio	CSN1CC(C(N)=O)CC1=O	CSN1CC(C(N)=O)CC1=[OH+]	918
methyl	CN1CC(C(N)=O)CC1=O	CN1CC(C(N)=O)CC1=[OH+]	919
amino	NC(=O)C1CC(=O)N(N)C1	NC(=O)C1CC(=[OH+])N(N)C1	919
methoxycarbonyl	COC(=O)N1CC(C(N)=O)CC1=O	COC(=O)N1CC(C(N)=O)CC1=[OH+]	920
phenyl	NC(=O)C1CC(=O)N(c2ccccc2)C1	NC(=O)C1CC(=[OH+])N(c2ccccc2)C1	924
ethyl	CCN1CC(C(N)=O)CC1=O	CCN1CC(C(N)=O)CC1=[OH+]	926
cyclopropyl	NC(=O)C1CC(=O)N(C2CC2)C1	NC(=O)C1CC(=[OH+])N(C2CC2)C1	931
tert-butyl	CC(C)(C)N1CC(C(N)=O)CC1=O	CC(C)(C)N1CC(C(N)=O)CC1=[OH+]	931
benzyl	NC(=O)C1CC(=O)N(Cc2ccccc2)C1	NC(=O)C1CC(=[OH+])N(Cc2ccccc2)C1	932
isopropyl	CC(C)N1CC(C(N)=O)CC1=O	CC(C)N1CC(C(N)=O)CC1=[OH+]	932
aminomethyl	NCN1CC(C(N)=O)CC1=O	NCN1CC(C(N)=O)CC1=[OH+]	944
dimethylamino	CN(C)N1CC(C(N)=O)CC1=O	CN(C)N1CC(C(N)=O)CC1=[OH+]	945